# Bonds broken and formed, calculated (isolated molecules, 298.15 K, bond dissociation enthalpies in kJ/mol, ±2 kJ/mol)

NCC1(Br)CCC1 + hydrogen chloride (Cl) → ClC1(Br)CCC1 + methylamine (CN): ΔH 53.8 kJ/mol
  broken: C-C in NCC1(Br)CCC1 350.1, Cl-H in hydrogen chloride (Cl) 431.1
  formed: C-Cl in ClC1(Br)CCC1 339.6, C-H in methylamine (CN) 387.8

CC(C)(CO)S(C)(=O)=O + hydrogen fluoride (F) → fluoromethane (CF) + CC(CO)S(C)(=O)=O: ΔH 69.7 kJ/mol
  broken: C-C in CC(C)(CO)S(C)(=O)=O 372.6, F-H in hydrogen fluoride (F) 570.3
  formed: C-F in fluoromethane (CF) 461.5, C-H in CC(CO)S(C)(=O)=O 411.7